Distorted molecules, calculated positions (Å), displacements from the relaxed shape (Å), forces (eV/Å, ±0.009) and work on the way back, half of force times distance (eV). Atoms in the order of the SMILES, hydrogens last

## O/N=C(/Cc1ccc(F)cc1)B(O)O

O1: at (-2.649, 2.865, 0.573); moved by (-0.011, 0.003, -0.002); force (0.963, 0.314, -1.122); work (0.004)
N2: at (-1.810, 1.968, 1.177); moved by (0.020, 0.016, -0.032); force (-2.350, -0.030, 1.918); work (0.054)
C3: at (-0.726, 1.619, 0.661); moved by (-0.019, -0.013, 0.004); force (2.364, 0.058, -1.373); work (0.026)
C4: at (0.091, 0.628, 1.465); moved by (-0.006, -0.005, 0.007); force (0.420, -0.086, -0.571); work (0.003)
C5: at (0.304, -0.687, 0.734); moved by (-0.004, -0.020, 0.016); force (-1.059, 0.288, -0.499); work (0.005)
C6: at (1.587, -1.205, 0.532); moved by (0.002, -0.016, 0.013); force (-0.760, 1.168, 0.669); work (0.006)
C7: at (1.771, -2.354, -0.154); moved by (-0.007, 0.024, 0.028); force (-0.667, -2.383, -1.586); work (0.048)
C8: at (0.655, -3.065, -0.678); moved by (-0.015, -0.030, 0.000); force (-0.642, 2.821, 1.498); work (0.037)
F9: at (0.822, -4.165, -1.339); moved by (-0.019, 0.014, 0.018); force (0.490, -1.594, -0.865); work (0.024)
C10: at (-0.652, -2.569, -0.516); moved by (-0.036, -0.019, -0.018); force (2.009, 1.729, 1.175); work (0.063)
C11: at (-0.825, -1.334, 0.172); moved by (-0.037, 0.029, -0.027); force (3.031, -1.784, -0.137); work (0.080)
B12: at (-0.130, 2.155, -0.701); moved by (0.013, 0.017, 0.026); force (0.483, -1.126, -0.633); work (0.015)
O13: at (-0.714, 3.245, -1.287); moved by (-0.010, -0.002, 0.009); force (0.649, 0.040, -0.782); work (0.007)
O14: at (0.881, 1.486, -1.372); moved by (0.004, -0.045, 0.009); force (-1.271, 2.506, -0.398); work (0.061)
H15: at (-2.171, 3.190, -0.235); moved by (0.008, -0.016, -0.025); force (-0.704, -0.081, 0.654); work (0.010)
H16: at (-0.454, 0.451, 2.367); moved by (-0.021, -0.006, -0.027); force (-0.200, -0.066, 0.726); work (0.008)
H17: at (1.078, 1.056, 1.706); moved by (0.008, -0.005, -0.002); force (-0.361, -0.054, 0.025); work (0.001)
H18: at (2.431, -0.671, 0.924); moved by (-0.013, -0.003, 0.002); force (0.256, 0.122, 0.147); work (0.002)
H19: at (2.748, -2.761, -0.350); moved by (-0.016, 0.029, -0.008); force (0.182, -0.042, 0.065); work (0.002)
H20: at (-1.474, -3.093, -0.872); moved by (-0.019, 0.004, 0.032); force (-1.231, -0.887, -0.696); work (0.001)
H21: at (-1.772, -0.958, 0.348); moved by (0.012, 0.008, 0.003); force (-1.719, 0.730, 0.178); work (0.007)
H22: at (-0.342, 3.428, -2.173); moved by (-0.027, -0.038, -0.027); force (-0.316, -0.115, 0.762); work (0.004)
H23: at (1.167, 0.688, -0.992); moved by (0.008, -0.012, -0.006); force (0.429, -1.533, 0.846); work (-0.008)

Sum of the work: 0.459 eV. Energy above the relaxed shape: 0.450 eV

## NCOCOCc1ccc(Cl)cc1

N1: at (2.165, -0.800, -1.130); moved by (0.122, 0.068, -0.019); force (-0.355, -5.715, 3.487); work (0.249)
C2: at (1.180, -0.070, -1.685); moved by (-0.021, -0.077, 0.162); force (-1.515, -0.947, -8.148); work (0.608)
O3: at (-0.198, -0.589, -1.917); moved by (-0.062, -0.074, 0.040); force (2.107, 0.285, 1.916); work (0.038)
C4: at (-1.082, 0.548, -2.191); moved by (-0.021, 0.105, 0.169); force (1.740, -13.171, -13.669); work (1.865)
O5: at (-1.305, 1.316, -1.368); moved by (0.042, -0.085, 0.006); force (-2.394, 11.370, 10.636); work (0.502)
C6: at (-1.970, 0.901, -0.204); moved by (-0.035, 0.056, 0.001); force (3.002, -7.479, -1.204); work (0.263)
C7: at (-0.815, 0.167, 0.776); moved by (0.105, -0.175, -0.012); force (-2.763, 16.211, -8.218); work (1.514)
C8: at (-0.876, -0.868, 1.322); moved by (0.111, 0.084, 0.028); force (-8.107, -16.150, 0.845); work (1.116)
C9: at (-0.082, -1.387, 2.203); moved by (-0.034, 0.025, -0.008); force (5.333, -2.765, 3.778); work (0.140)
C10: at (1.041, -0.686, 2.510); moved by (0.069, -0.124, -0.105); force (-0.027, 4.439, 1.528); work (0.356)
Cl11: at (2.086, -1.166, 3.882); moved by (-0.074, -0.036, 0.142); force (-0.549, 0.285, -1.315); work (0.078)
C12: at (1.003, 0.789, 2.082); moved by (-0.057, 0.053, -0.043); force (1.414, -4.677, 1.477); work (0.196)
C13: at (0.097, 1.122, 1.172); moved by (-0.009, -0.060, -0.048); force (0.468, 0.029, -0.187); work (-0.002)
H14: at (1.745, -1.096, -0.191); moved by (0.038, -0.128, -0.029); force (1.237, 0.889, -0.669); work (0.024)
H15: at (2.128, -1.827, -1.508); moved by (0.060, -0.042, 0.025); force (0.399, 2.558, -0.003); work (0.042)
H16: at (1.134, 0.887, -1.456); moved by (-0.027, -0.086, -0.110); force (-0.419, 4.189, 2.779); work (0.327)
H17: at (1.577, 0.196, -2.796); moved by (-0.019, 0.059, 0.060); force (-0.810, -1.013, 1.490); work (-0.023)
H18: at (-0.620, 0.900, -3.167); moved by (0.082, -0.118, 0.049); force (-0.735, 0.661, 1.055); work (0.043)
H19: at (-1.985, -0.181, -2.524); moved by (-0.019, -0.072, 0.097); force (1.007, 1.691, 0.454); work (0.048)
H20: at (-2.444, 1.684, 0.207); moved by (0.074, 0.031, -0.031); force (-1.584, 2.524, 1.615); work (0.045)
H21: at (-2.590, -0.019, -0.557); moved by (0.031, -0.056, -0.079); force (0.200, 1.770, 0.840); work (0.080)
H22: at (-1.720, -1.776, 0.870); moved by (0.047, -0.157, -0.084); force (1.961, 2.882, 1.363); work (0.237)
H23: at (-0.065, -2.380, 2.599); moved by (0.029, 0.039, 0.000); force (-0.805, -0.491, -0.031); work (0.021)
H24: at (1.723, 1.439, 2.440); moved by (-0.139, 0.058, -0.013); force (1.354, 1.077, 0.633); work (0.067)
H25: at (0.133, 2.053, 0.706); moved by (-0.036, -0.136, -0.124); force (-0.159, 1.548, -0.455); work (0.074)

Sum of the work: 7.909 eV. Energy above the relaxed shape: 7.430 eV